# Conformers (computed, gas phase, atoms numbered as in the SMILES, hydrogens last, from a machine-learned potential, ±0.4 kJ/mol)

## C=Cc1c(N(C)C)ccnc1OCN1CC[C@@H](C(C)C)C1

conformer  shape                                                                                                   ΔE (kJ/mol)
1          C1-C2-C3-C4 160°; C3-C4-N5-C6 164°; N10-C11-O12-C13 5°; C11-O12-C13-N14 176°; O12-C13-N14-C15 66°       0.0
2          C1-C2-C3-C4 160°; C3-C4-N5-C6 -64°; N10-C11-O12-C13 22°; C11-O12-C13-N14 91°; O12-C13-N14-C15 57°       0.2
3          C1-C2-C3-C4 -160°; C3-C4-N5-C6 63°; N10-C11-O12-C13 -18°; C11-O12-C13-N14 -93°; O12-C13-N14-C15 65°     4.7
4          C1-C2-C3-C4 -158°; C3-C4-N5-C6 -165°; N10-C11-O12-C13 -23°; C11-O12-C13-N14 -69°; O12-C13-N14-C15 -74°  11.1
5          C1-C2-C3-C4 17°; C3-C4-N5-C6 63°; N10-C11-O12-C13 -20°; C11-O12-C13-N14 -75°; O12-C13-N14-C15 -70°      17.3

## C=Cc1c(N)ncc(/C=N/c2ccn(CC)c2)c1C(=O)O

conformer  shape                                                                                                                            ΔE (kJ/mol)
1          C1-C2-C3-C4 44°; C3-C4-N5-H25 164°; C7-C8-C9-N10 161°; C9-N10-C11-C12 2°; C13-N14-C15-C16 87°; hydrogen bond O21-H···N10 1.59 Å  0.0
2          C1-C2-C3-C4 128°; C3-C4-N5-H25 -167°; C7-C8-C9-N10 -5°; C9-N10-C11-C12 -4°; C13-N14-C15-C16 -97°                                 8.6
3          C1-C2-C3-C4 -128°; C3-C4-N5-H25 30°; C7-C8-C9-N10 -180°; C9-N10-C11-C12 149°; C13-N14-C15-C16 -101°                              9.2
4          C1-C2-C3-C4 -129°; C3-C4-N5-H25 31°; C7-C8-C9-N10 -3°; C9-N10-C11-C12 150°; C13-N14-C15-C16 -100°                                11.2
5          C1-C2-C3-C4 128°; C3-C4-N5-H25 -31°; C7-C8-C9-N10 -7°; C9-N10-C11-C12 150°; C13-N14-C15-C16 85°                                  13.8

## C=Cc1c(N)ncc(/C=N\c2ccn(CC)c2)c1C(=O)O

conformer  shape                                                                                              ΔE (kJ/mol)
1          C1-C2-C3-C4 45°; C3-C4-N5-H25 163°; C7-C8-C9-N10 132°; C9-N10-C11-C12 141°; C13-N14-C15-C16 -101°  0.0
2          C1-C2-C3-C4 -42°; C3-C4-N5-H25 -24°; C7-C8-C9-N10 135°; C9-N10-C11-C12 140°; C13-N14-C15-C16 111°  3.0
3          C1-C2-C3-C4 -132°; C3-C4-N5-H25 32°; C7-C8-C9-N10 -49°; C9-N10-C11-C12 -34°; C13-N14-C15-C16 86°   6.6
4          C1-C2-C3-C4 -132°; C3-C4-N5-H25 168°; C7-C8-C9-N10 43°; C9-N10-C11-C12 37°; C13-N14-C15-C16 96°    8.3

## C=Cc1c(N)oc(F)c1S[C@@H](O)/C=N/c1cc(B(O)O)nnn1

conformer  shape                                                                                                                                                                   ΔE (kJ/mol)
1          C1-C2-C3-C4 172°; C3-C4-N5-H27 122°; C7-C9-S10-C11 -92°; C9-S10-C11-O12 -61°; S10-C11-O12-H30 100°; hydrogen bond O12-H···N14 2.08 Å; hydrogen bond O19-H···N21 2.27 Å  0.0
2          C1-C2-C3-C4 12°; C3-C4-N5-H27 34°; C7-C9-S10-C11 88°; C9-S10-C11-O12 -67°; S10-C11-O12-H30 -47°; hydrogen bond O19-H···N21 2.26 Å                                       7.8
3          C1-C2-C3-C4 -169°; C3-C4-N5-H27 68°; C7-C9-S10-C11 79°; C9-S10-C11-O12 -75°; S10-C11-O12-H30 -45°; hydrogen bond N5-H···O19 2.19 Å; hydrogen bond O20-H···N21 2.25 Å    9.6
4          C1-C2-C3-C4 171°; C3-C4-N5-H27 14°; C7-C9-S10-C11 87°; C9-S10-C11-O12 -60°; S10-C11-O12-H30 -49°; hydrogen bond O19-H···N21 2.21 Å                                      24.8
5          C1-C2-C3-C4 -173°; C3-C4-N5-H27 -161°; C7-C9-S10-C11 78°; C9-S10-C11-O12 -84°; S10-C11-O12-H30 -39°                                                                     35.7

## C=Cc1c(N)oc(F)c1S[C@@H](O)/C=N\c1cc(B(O)O)nnn1

conformer  shape                                                                                                                                 ΔE (kJ/mol)
1          C1-C2-C3-C4 167°; C3-C4-N5-H27 -4°; C7-C9-S10-C11 108°; C9-S10-C11-O12 162°; S10-C11-O12-H30 -58°; hydrogen bond O19-H···N21 2.27 Å   0.0
2          C1-C2-C3-C4 -29°; C3-C4-N5-H27 -145°; C7-C9-S10-C11 102°; C9-S10-C11-O12 175°; S10-C11-O12-H30 58°; hydrogen bond O19-H···N21 2.26 Å  15.0
3          C1-C2-C3-C4 32°; C3-C4-N5-H27 143°; C7-C9-S10-C11 88°; C9-S10-C11-O12 -152°; S10-C11-O12-H30 48°; hydrogen bond O19-H···N21 2.27 Å    18.2
4          C1-C2-C3-C4 18°; C3-C4-N5-H27 155°; C7-C9-S10-C11 78°; C9-S10-C11-O12 -64°; S10-C11-O12-H30 -60°; hydrogen bond O20-H···N21 2.25 Å    19.5
5          C1-C2-C3-C4 31°; C3-C4-N5-H27 20°; C7-C9-S10-C11 -97°; C9-S10-C11-O12 -36°; S10-C11-O12-H30 -52°                                      51.3

## C=Cc1c(/N=N/c2nnn[nH]2)ccc2c(C)cccc12

conformer  shape                                                  ΔE (kJ/mol)
1          C1-C2-C3-C4 49°; C3-C4-N5-N6 -167°; N5-N6-C7-N8 -179°  0.0
2          C1-C2-C3-C4 132°; C3-C4-N5-N6 -177°; N5-N6-C7-N8 0°    11.7
3          C1-C2-C3-C4 67°; C3-C4-N5-N6 -52°; N5-N6-C7-N8 178°    21.0